# Proton affinities of COC(=O)c1cocc1C(=O)OC (computed, gas phase, 298.15 K, ±0.02 eV)

ion formed: atom; proton affinity (eV)
COC(=O)c1cocc1C(=[OH+])OC: O; 9.678